Electron affinities of radicals, calculated (gas phase, 298.15 K, ±0.5 kcal/mol):

radical: anion; electron affinity (kcal/mol)
CN(C)c1ccc(C[O])cn1: CN(C)c1ccc(C[O-])cn1; 50.2